Enthalpies of isomers (computed, isolated molecules, 298.15 K):

C8H12N2O2S (±2 kJ/mol):

{"isomer": "CN(C)c1cncc(S(C)(=O)=O)c1", "delta_h_relative_to_the_lowest_isomer_listed_kj_per_mol": 0.0}
{"isomer": "CN(C)c1cnccc1S(C)(=O)=O", "delta_h_relative_to_the_lowest_isomer_listed_kj_per_mol": 13.0}

C5H8O2S2 (±0.8 kJ/mol):

{"isomer": "CS(=O)(=O)/C=C/C=C/S", "delta_h_relative_to_the_lowest_isomer_listed_kj_per_mol": 0.0}
{"isomer": "CS(=O)(=O)/C=C/C=C\\S", "delta_h_relative_to_the_lowest_isomer_listed_kj_per_mol": 3.2}
{"isomer": "CS(=O)(=O)/C=C\\C=C\\S", "delta_h_relative_to_the_lowest_isomer_listed_kj_per_mol": 7.5}
{"isomer": "CS(=O)(=O)/C=C\\C=C/S", "delta_h_relative_to_the_lowest_isomer_listed_kj_per_mol": 11.4}

C8H12O4S (±1 kJ/mol):

{"isomer": "CS(=O)(=O)/C=C\\[C@@H]1C[C@H]1CC(=O)O", "delta_h_relative_to_the_lowest_isomer_listed_kj_per_mol": 0.0}
{"isomer": "CS(=O)(=O)/C=C/[C@@H]1C[C@H]1CC(=O)O", "delta_h_relative_to_the_lowest_isomer_listed_kj_per_mol": 0.9}
{"isomer": "CS(=O)(=O)/C=C/[C@@H]1C[C@@H]1CC(=O)O", "delta_h_relative_to_the_lowest_isomer_listed_kj_per_mol": 1.2}
{"isomer": "CS(=O)(=O)/C=C\\[C@@H]1C[C@@H]1CC(=O)O", "delta_h_relative_to_the_lowest_isomer_listed_kj_per_mol": 15.3}

C9H11NO2 (±2 kJ/mol):

{"isomer": "CC(=O)Nc1cccc(O)c1C", "delta_h_relative_to_the_lowest_isomer_listed_kj_per_mol": 0.0}
{"isomer": "CC(=O)Nc1ccc(O)c(C)c1", "delta_h_relative_to_the_lowest_isomer_listed_kj_per_mol": 0.0}
{"isomer": "COc1ccc(C)c(C(N)=O)c1", "delta_h_relative_to_the_lowest_isomer_listed_kj_per_mol": 37.8}
{"isomer": "CCc1ncccc1OC(C)=O", "delta_h_relative_to_the_lowest_isomer_listed_kj_per_mol": 38.4}
{"isomer": "COc1ccc(C)c(C(C)=O)n1", "delta_h_relative_to_the_lowest_isomer_listed_kj_per_mol": 71.1}
{"isomer": "CCC(=O)c1cccc(OC)n1", "delta_h_relative_to_the_lowest_isomer_listed_kj_per_mol": 74.3}
{"isomer": "CCOc1ccc(C(C)=O)nc1", "delta_h_relative_to_the_lowest_isomer_listed_kj_per_mol": 93.6}
{"isomer": "NCc1ccccc1[C@@H](O)C=O", "delta_h_relative_to_the_lowest_isomer_listed_kj_per_mol": 101.5}
{"isomer": "Cc1ccc(/C(O)=N/O)c(C)c1", "delta_h_relative_to_the_lowest_isomer_listed_kj_per_mol": 157.4}
{"isomer": "CCc1cccc(O)c1/C=N/O", "delta_h_relative_to_the_lowest_isomer_listed_kj_per_mol": 178.7}
{"isomer": "c1ccc(OCC2COC2)nc1", "delta_h_relative_to_the_lowest_isomer_listed_kj_per_mol": 209.8}
{"isomer": "COCc1cccc(/C=N/O)c1", "delta_h_relative_to_the_lowest_isomer_listed_kj_per_mol": 263.2}

C13H17N5 (±3 kJ/mol):

{"isomer": "CN[C@@H]1CC[C@H](Nc2cn[nH]c2)c2cnccc21", "delta_h_relative_to_the_lowest_isomer_listed_kj_per_mol": 0.0}
{"isomer": "CC(C)(CCCc1nccnn1)c1cnccn1", "delta_h_relative_to_the_lowest_isomer_listed_kj_per_mol": 28.2}
{"isomer": "c1cc2nccc(CCCC3NCCN3)c2nn1", "delta_h_relative_to_the_lowest_isomer_listed_kj_per_mol": 33.0}
{"isomer": "NN[C@@H]1CCN1CCc1cnc2ccccc2n1", "delta_h_relative_to_the_lowest_isomer_listed_kj_per_mol": 73.0}

C12H13NO2S (±3 kJ/mol):

{"isomer": "Cc1ccc2cc(C)c(S(N)(=O)=O)cc2c1", "delta_h_relative_to_the_lowest_isomer_listed_kj_per_mol": 0.0}
{"isomer": "CCc1ccc2ccc(S(C)(=O)=O)cc2n1", "delta_h_relative_to_the_lowest_isomer_listed_kj_per_mol": 38.8}
{"isomer": "CCc1ccc2ccc(S(C)(=O)=O)nc2c1", "delta_h_relative_to_the_lowest_isomer_listed_kj_per_mol": 47.9}
{"isomer": "OCCc1cccc(OCc2cscn2)c1", "delta_h_relative_to_the_lowest_isomer_listed_kj_per_mol": 103.8}
{"isomer": "CS(=O)(=O)c1c[nH]c2cc(C3CC3)ccc12", "delta_h_relative_to_the_lowest_isomer_listed_kj_per_mol": 129.4}
{"isomer": "O[C@@H](c1cccs1)[C@@H]1CCCc2cnoc21", "delta_h_relative_to_the_lowest_isomer_listed_kj_per_mol": 181.1}
{"isomer": "O=C[C@@H]1Cc2ccc(/C=N/O)cc2C[C@@H]1S", "delta_h_relative_to_the_lowest_isomer_listed_kj_per_mol": 183.7}
{"isomer": "CS(=O)(=O)c1ncccc1C#CC1CCC1", "delta_h_relative_to_the_lowest_isomer_listed_kj_per_mol": 324.0}

C5H12ClN3O (±1.9 kJ/mol):

{"isomer": "CN(C)CNC(=O)NCCl", "delta_h_relative_to_the_lowest_isomer_listed_kj_per_mol": 0.0}
{"isomer": "CN(C)[C@@H](N)C(=O)NCCl", "delta_h_relative_to_the_lowest_isomer_listed_kj_per_mol": 20.4}
{"isomer": "CN(C)CNC(=O)[C@@H](N)Cl", "delta_h_relative_to_the_lowest_isomer_listed_kj_per_mol": 22.3}

C7H14FN (±0.8 kJ/mol):

{"isomer": "NC[C@H]1CC[C@H](F)CC1", "delta_h_relative_to_the_lowest_isomer_listed_kj_per_mol": 0.0}
{"isomer": "NC[C@H]1CC[C@@H](F)CC1", "delta_h_relative_to_the_lowest_isomer_listed_kj_per_mol": 0.4}